## Enthalpies of isomers (calculated, gas phase, 298.15 K)

### C12H20ClN3O3 (±0.3 kcal/mol)

isomer,enthalpy above the lowest of these (kcal/mol)
C=C[C@@H]1N[C@@H](Cl)CC[C@]1(C(=O)NCNC)C(=O)OC,0.0
C=C[C@@H]1N[C@H](Cl)CC[C@@]1(C(=O)NCNC)C(=O)OC,1.4
C=C[C@@H]1N[C@@H](Cl)CC[C@@]1(C(=O)NCNC)C(=O)OC,3.7
C=C[C@@H]1N[C@H](Cl)CC[C@]1(C(=O)NCNC)C(=O)OC,3.7

### C12H9NO4 (±0.7 kcal/mol)

isomer,enthalpy above the lowest of these (kcal/mol)
O=Cc1cc(Cc2ccccc2)c([N+](=O)[O-])o1,0.0
C=C/C=C(/C=O)C(=O)c1ccc([N+](=O)[O-])cc1,6.0
C#C[C@@H]1COC(=O)[C@H]1c1ccc([N+](=O)[O-])cc1,9.5
C=C/C=C(/C(=O)C=O)c1ccc([N+](=O)[O-])cc1,10.9
C#C/C=C/C(=O)OCc1ccc([N+](=O)[O-])cc1,21.4
C#C[C@@H](O)/C=C/C(=O)c1ccc([N+](=O)[O-])cc1,35.7

### C10H8ClN3O (±0.7 kcal/mol)

isomer,enthalpy above the lowest of these (kcal/mol)
Nc1nc(=O)[nH]cc1-c1ccc(Cl)cc1,0.0
O=C(Nc1cccc(Cl)c1)c1c[nH]cn1,4.1
CC(=O)Nc1nc2ccncc2cc1Cl,5.0

### C5H10OS (±0.17 kcal/mol)

isomer,enthalpy above the lowest of these (kcal/mol)
CC/C=C/[C@@H](O)S,0.0
CC/C=C\[C@@H](O)S,1.9

### C3H4BrNO2 (±0.17 kcal/mol)

isomer,enthalpy above the lowest of these (kcal/mol)
O=C(O)[C@@H]1N[C@H]1Br,0.0
O=C(O)[C@@H]1N[C@@H]1Br,1.6

### C8H13NO (±0.5 kcal/mol)

isomer,enthalpy above the lowest of these (kcal/mol)
CC(C)(C)CO/C=C/C#N,0.0
C=C[C@@H](O)N/C=C/C(=C)C,17.9
C=CC[C@@H](C=C)O/C=C\N,31.2
C=C[C@@H](O/C=C\N)C1CC1,37.4
CC#C/C=C/OCN(C)C,46.6
C#CC/C=C/OCN(C)C,54.1